Reaction thermochemistry (computed, gas phase, 298.15 K, from a machine-learned potential, ±0.02 eV):

reaction: heat of reaction (eV)
CCc1ccc(C#N)cc1 + formamide, NC=O → N#Cc1ccc(CC(N)=O)cc1 + methane, C: -0.314
acetamide, CC(N)=O + Cc1ccc(C#N)cc1 → N#Cc1ccc(CC(N)=O)cc1 + methane, C: -0.058
ammonia, N + N#Cc1ccc(CC(=O)O)cc1 → N#Cc1ccc(CC(N)=O)cc1 + water, O: -0.059
NC(=O)Cc1ccc(C(N)=O)cc1 → N#Cc1ccc(CC(N)=O)cc1 + water, O: 0.801
N#Cc1ccc(CC(O)O)cc1 → N#Cc1ccc(CC=O)cc1 + water, O: 0.404
CN=CCc1ccc(C#N)cc1 + water, O → N#Cc1ccc(CC=O)cc1 + methylamine, CN: 0.264
N#Cc1ccc(CC=O)cc1Cl + hydrogen chloride, Cl → N#Cc1ccc(CC=O)cc1 + chlorine, ClCl: 1.175
N#Cc1ccc(CC(O)C#N)cc1 → N#Cc1ccc(CC=O)cc1 + hydrogen cyanide, C#N: 0.632
CC(=O)CC(N)=O + formamide, NC=O → NC(=O)CC(=O)C(N)=O + methane, C: -0.243
N#CC(O)(CC(N)=O)C(N)=O → NC(=O)CC(=O)C(N)=O + hydrogen cyanide, C#N: 0.581
NC(=O)CC(=NO)C(N)=O + water, O → NC(=O)CC(=O)C(N)=O + hydroxylamine, NO: 0.592
NC(=O)CC(O)(O)C(N)=O → NC(=O)CC(=O)C(N)=O + water, O: 0.410
CC(=O)CC(N)=O + carbon dioxide, O=C=O → NC(=O)CC(=O)CC(=O)O: 0.434
NC(=O)CC(O)CC(=O)O → NC(=O)CC(=O)CC(=O)O + hydrogen, [H][H]: 0.864
CCC(N)=O + O=CCC(=O)O → NC(=O)CC(=O)CC(=O)O + methane, C: -0.438
CC(=O)CC(=O)O + acetamide, CC(N)=O → NC(=O)CC(=O)CC(=O)O + methane, C: -0.101
NC(=O)C(Cl)C(=O)S + hydrogen chloride, Cl → NC(=O)CC(=O)S + chlorine, ClCl: 0.958
CCC(=O)S + formamide, NC=O → NC(=O)CC(=O)S + methane, C: -0.337
CCC(N)=O + O=CS → NC(=O)CC(=O)S + methane, C: -0.416
ammonia, N + O=C(O)CC(=O)S → NC(=O)CC(=O)S + water, O: -0.196
ammonia, N + O=C(O)COC(F)(F)F → NC(=O)COC(F)(F)F + water, O: -0.210
CCOC(F)(F)F + formamide, NC=O → NC(=O)COC(F)(F)F + methane, C: -0.249
acetamide, CC(N)=O + COC(F)(F)F → NC(=O)COC(F)(F)F + methane, C: -0.135
NC(=O)C(Cl)OC(F)(F)F + hydrogen chloride, Cl → NC(=O)COC(F)(F)F + chlorine, ClCl: 1.062
CCS + formamide, NC=O → NC(=O)CS + methane, C: -0.360
NC(=O)C(S)Cl + hydrogen chloride, Cl → NC(=O)CS + chlorine, ClCl: 1.078
acetamide, CC(N)=O + methanethiol, CS → NC(=O)CS + methane, C: -0.143
ammonia, N + O=C(O)CS → NC(=O)CS + water, O: -0.133
NCC(=O)Cl + hydrogen bromide, Br → NCC(=O)Br + hydrogen chloride, Cl: -0.050
CC(=O)Br + methylamine, CN → NCC(=O)Br + methane, C: -0.225
ethylamine, CCN + O=CBr → NCC(=O)Br + methane, C: -0.532
NC(Cl)C(=O)Br + hydrogen chloride, Cl → NCC(=O)Br + chlorine, ClCl: 1.227
CC(C)C(=O)CN → NCC(=O)C1CC1 + hydrogen, [H][H]: 1.483
NCC(O)(O)C1CC1 → NCC(=O)C1CC1 + water, O: 0.269
NCC(=O)C1CC1Cl + hydrogen chloride, Cl → NCC(=O)C1CC1 + chlorine, ClCl: 1.188
CN=C(CN)C1CC1 + water, O → NCC(=O)C1CC1 + methylamine, CN: -0.186
COC(O)(CN)CBr → NCC(=O)CBr + methanol, CO: 0.617
NCC(=O)CCl + hydrogen bromide, Br → NCC(=O)CBr + hydrogen chloride, Cl: -0.122
NCC(=O)CN + hydrogen bromide, Br → NCC(=O)CBr + ammonia, N: -0.090
NCC(O)(O)CBr → NCC(=O)CBr + water, O: 0.471
NCC(=O)CC1CC1Cl + hydrogen chloride, Cl → NCC(=O)CC1CC1 + chlorine, ClCl: 1.257
CN=C(CN)CC1CC1 + water, O → NCC(=O)CC1CC1 + methylamine, CN: -0.003
CC(C)CC(=O)CN → NCC(=O)CC1CC1 + hydrogen, [H][H]: 1.677
CC(=O)CN + methylcyclopropane, CC1CC1 → NCC(=O)CC1CC1 + methane, C: -0.088
COC(O)(CN)CCl → NCC(=O)CCl + methanol, CO: 0.598
ethylamine, CCN + O=CCCl → NCC(=O)CCl + methane, C: -0.415
CN=C(CN)CCl + water, O → NCC(=O)CCl + methylamine, CN: 0.057
NCC(O)(O)CCl → NCC(=O)CCl + water, O: 0.493